## Conformers (calculated, isolated molecules, atoms numbered as in the SMILES, hydrogens last, machine-learned potential, ±0.4 kJ/mol)

### COC(=O)[C@@](C)(c1ncns1)c1cccc(F)c1[C@](C)(CCl)OC

| conformer | shape | relative energy (kJ/mol) |
| --- | --- | --- |
| 1 | C1-O2-C3-O4 -5°; O2-C3-C5-C6 94°; C3-C5-C7-N8 156°; C3-C5-C12-C13 122°; C16-C18-C19-C20 64° | 0.0 |
| 2 | C1-O2-C3-O4 2°; O2-C3-C5-C6 -78°; C3-C5-C7-N8 152°; C3-C5-C12-C13 124°; C16-C18-C19-C20 59° | 4.9 |
| 3 | C1-O2-C3-O4 -2°; O2-C3-C5-C6 -25°; C3-C5-C7-N8 -138°; C3-C5-C12-C13 -138°; C16-C18-C19-C20 68° | 6.4 |
| 4 | C1-O2-C3-O4 7°; O2-C3-C5-C6 -83°; C3-C5-C7-N8 -52°; C3-C5-C12-C13 125°; C16-C18-C19-C20 56° | 7.3 |
| 5 | C1-O2-C3-O4 -5°; O2-C3-C5-C6 90°; C3-C5-C7-N8 -33°; C3-C5-C12-C13 118°; C16-C18-C19-C20 67° | 14.7 |

### COC(=O)[C@@H](C)[C@@H]1C[C@@](OC)(C(C)=O)CN1[C@@H](C)O

| conformer | shape | relative energy (kJ/mol) |
| --- | --- | --- |
| 1 | C1-O2-C3-O4 -1°; O2-C3-C5-C6 105°; C3-C5-C7-C8 168°; C8-C9-O10-C11 60°; C8-C9-C12-C13 -170° | 0.0 |
| 2 | C1-O2-C3-O4 -2°; O2-C3-C5-C6 120°; C3-C5-C7-C8 168°; C8-C9-O10-C11 60°; C8-C9-C12-C13 -165° | 0.8 |
| 3 | C1-O2-C3-O4 -1°; O2-C3-C5-C6 158°; C3-C5-C7-C8 -60°; C8-C9-O10-C11 57°; C8-C9-C12-C13 -167° | 1.7 |
| 4 | C1-O2-C3-O4 -5°; O2-C3-C5-C6 157°; C3-C5-C7-C8 85°; C8-C9-O10-C11 59°; C8-C9-C12-C13 -171° | 2.5 |
| 5 | C1-O2-C3-O4 1°; O2-C3-C5-C6 62°; C3-C5-C7-C8 -69°; C8-C9-O10-C11 -167°; C8-C9-C12-C13 -78° | 2.7 |

### COC(=O)[C@@H](C)[C@@H]1C[C@](OC)(C(C)=O)CN1[C@@H](C)O

| conformer | shape | relative energy (kJ/mol) |
| --- | --- | --- |
| 1 | C1-O2-C3-O4 3°; O2-C3-C5-C6 -64°; C3-C5-C7-C8 160°; C8-C9-O10-C11 -59°; C8-C9-C12-C13 167°; hydrogen bond O19-H···O10 1.99 Å | 0.0 |
| 2 | C1-O2-C3-O4 2°; O2-C3-C5-C6 -3°; C3-C5-C7-C8 75°; C8-C9-O10-C11 -55°; C8-C9-C12-C13 -59°; hydrogen bond O19-H···O10 1.87 Å | 7.2 |
| 3 | C1-O2-C3-O4 -1°; O2-C3-C5-C6 162°; C3-C5-C7-C8 -59°; C8-C9-O10-C11 169°; C8-C9-C12-C13 81° | 10.0 |
| 4 | C1-O2-C3-O4 0°; O2-C3-C5-C6 61°; C3-C5-C7-C8 -70°; C8-C9-O10-C11 50°; C8-C9-C12-C13 82° | 14.7 |
| 5 | C1-O2-C3-O4 0°; O2-C3-C5-C6 59°; C3-C5-C7-C8 -66°; C8-C9-O10-C11 175°; C8-C9-C12-C13 70° | 15.1 |